Computed geometry (gas phase, Å, at the energy minimum)

C#CCOCN(C)C, C6H11NO

Rotational constants (GHz): 3.801, 1.194, 1.019

19
C#CCOCN(C)C C6H11NO
H 2.0121 1.3496 -0.1897
N 0.2672 0.6259 0.6918
H 0.2289 -0.1598 -3.0139
C 0.4780 -0.7085 0.1836
C -0.4054 0.5865 1.9765
H -0.4422 -1.2801 0.3335
C -2.3242 -1.8435 -2.0251
H -0.5131 0.7753 -1.7019
H 1.3077 -1.2211 0.6878
H -1.3652 0.0831 1.8754
H -3.1647 -2.4918 -2.0280
C 1.5212 1.3540 0.7801
C -1.3663 -1.1122 -2.0328
H 1.3250 2.3847 1.0697
H -0.5839 1.6036 2.3201
C -0.1998 -0.2213 -2.0167
H 2.2038 0.9070 1.5189
O 0.8374 -0.6976 -1.1766
H 0.1834 0.0664 2.7475

C#CCOCS, C4H6OS

Rotational constants (GHz): 5.831, 1.547, 1.414

12
C#CCOCS C4H6OS
H 1.0955 0.8378 -0.3934
C -0.8528 -0.8035 0.0885
S 0.6304 1.4493 1.8290
C 1.1910 0.2908 0.5466
C -0.9783 -0.3003 -1.2835
O 0.4960 -0.9256 0.5048
H 2.2313 0.0392 0.7181
H 1.0698 0.7275 2.8653
H -1.2735 -1.8030 0.1580
C -1.0646 0.1318 -2.4052
H -1.3998 -0.1462 0.7687
H -1.1451 0.5021 -3.3970

C#CCOCS(C)(=O)=O, C5H8O3S

Rotational constants (GHz): 2.998, 0.807, 0.763

17
C#CCOCS(C)(=O)=O C5H8O3S
H -0.1675 -1.8208 0.4556
C 0.0652 -0.7591 0.4025
O -1.8118 -0.3587 2.1586
H 0.8000 1.5752 -0.5925
S -1.4252 0.1271 0.8666
C 2.5913 0.5096 -0.2971
H -3.5056 0.1572 -0.1398
C 3.6270 0.3457 0.2962
O 0.4786 -0.4543 -0.8947
H 4.5453 0.2057 0.8106
O -1.1982 1.5293 0.6557
H -2.2130 -0.2003 -1.3222
C 1.3157 0.7009 -0.9893
H -2.7861 -1.4773 -0.1948
H 1.4834 0.8420 -2.0536
C -2.6016 -0.4156 -0.3312
H 0.8026 -0.5066 1.1694

C#CCOCSC, C5H8OS

Rotational constants (GHz): 5.273, 1.103, 1.025

15
C#CCOCSC C5H8OS
H 0.3872 -0.9767 1.6787
H 0.9937 1.9695 1.3766
H 2.0338 0.9141 2.3658
C -1.2322 0.3583 -0.8128
H -2.2602 -2.7152 -2.6666
O -0.8500 0.0856 0.5237
C -1.9654 -1.8415 -2.1405
H 2.7541 2.0050 1.1682
H -2.0655 1.0532 -0.7466
C -1.6429 -0.8467 -1.5416
C 1.8998 1.3701 1.3871
H -0.4122 0.8437 -1.3479
H 0.2242 -1.6153 0.0231
S 1.8289 0.1058 0.1050
C 0.3069 -0.7097 0.6280

C#CCOC[N+](=O)[O-], C4H5NO3

Rotational constants (GHz): 4.259, 1.211, 1.110

13
C#CCOC[N+](=O)[O-] C4H5NO3
C -0.4452 -2.1976 1.5579
O -0.2887 -0.0851 -1.1864
C 0.0359 -1.6778 0.5833
H -1.5612 1.4190 -0.8127
C -0.6997 0.9301 -0.3717
C 0.6147 -1.0158 -0.5865
H -0.8660 -2.6676 2.4122
O -0.0316 3.0098 0.3994
N 0.3408 2.0371 -0.2336
H 1.5433 -0.5134 -0.3174
O 1.4375 1.8790 -0.7341
H -0.9080 0.6251 0.6541
H 0.8281 -1.7429 -1.3645

C1CC(COCC2CCC2)C1, C10H18O

Rotational constants (GHz): 2.676, 0.447, 0.417

29
C1CC(COCC2CCC2)C1 C10H18O
H -1.1711 -0.1867 2.0756
H 0.2864 3.9127 -0.0519
H 1.9911 1.8237 0.4210
H -0.4906 -4.6600 0.8192
C -1.2767 -2.8983 -0.2145
H 2.6691 3.9051 -0.7930
H -1.6985 1.6571 -0.1599
H -0.9609 -2.2757 -1.0496
H -2.4364 -0.3811 0.8493
C -0.6657 1.3736 0.0854
C -1.1762 -2.1043 1.1074
H -1.8362 -2.5408 1.8601
C -0.1166 -3.7848 0.2893
C 0.2908 1.9170 -0.9372
C 1.9692 3.2212 -1.2671
H 0.0589 1.4986 -1.9177
C -1.3896 -0.6135 1.0873
H -0.4319 1.7949 1.0733
C 1.8046 1.8128 -0.6539
H 2.1927 3.1658 -2.3312
C 0.2583 -2.6550 1.2735
H 0.6320 -4.0994 -0.4339
C 0.4603 3.4502 -1.0247
H -2.2251 -3.3765 -0.4513
H -0.1093 3.9867 -1.7800
H 0.5842 -2.9319 2.2742
O -0.5419 -0.0307 0.1211
H 0.9768 -1.9678 0.8298
H 2.3522 0.9870 -1.1006